# Electron affinities of radicals (calculated, gas phase, 298.15 K, ±0.5 kcal/mol)

| radical | anion | electron affinity (kcal/mol) |
| --- | --- | --- |
| [O]C1CCCCO1 | [O-]C1CCCCO1 | 54.0 |
| OC1CCCC([S])O1 | OC1CCCC([S-])O1 | 56.0 |
| [S]C1CCCC(Cl)O1 | [S-]C1CCCC(Cl)O1 | 58.7 |
| [S]C1CCCC(Br)O1 | [S-]C1CCCC(Br)O1 | 58.8 |
| [O]C1CCCC(S)O1 | [O-]C1CCCC(S)O1 | 61.7 |